## Geometry, computed (gas phase, Å, at the energy minimum)

### CCCOCOCCO, C6H14O3

Rotational constants (GHz): 2.223, 0.891, 0.735

23
CCCOCOCCO
H -1.16 0.89 -2.25
C -1.10 1.03 -1.17
H 1.83 1.13 1.30
H 3.52 0.62 1.23
C 2.52 0.42 0.84
H 0.77 -0.74 -0.91
H 3.18 -0.17 -1.12
H -1.65 1.93 -0.87
H 1.11 0.27 -2.33
H -1.34 -2.37 -0.03
H 2.23 -0.58 1.16
H 2.79 1.54 -0.99
C -1.81 -0.05 0.80
C -2.37 -1.37 1.25
C 1.11 0.25 -1.23
H -3.35 -1.52 0.80
O -1.69 -0.11 -0.62
C 2.48 0.54 -0.67
O 0.21 1.24 -0.75
H -2.48 0.77 1.08
H -2.47 -1.38 2.33
H -0.83 0.12 1.25
O -1.50 -2.44 0.91

### CNC1CCC1, C5H11N

Rotational constants (GHz): 8.372, 2.322, 1.993

17
CNC1CCC1
H -1.21 1.68 -0.48
N 1.26 0.78 -0.03
H -0.53 -1.96 -0.19
H 2.61 -0.50 0.91
C -1.24 1.02 0.39
H 1.10 1.18 -0.94
H 2.15 -1.05 -0.71
H -2.38 -0.75 0.98
H -0.55 -0.73 -1.48
H -1.50 1.59 1.27
H 0.21 -0.22 1.44
C -2.03 -0.27 0.07
C 0.04 0.17 0.43
C 2.37 -0.16 -0.10
H 3.25 0.34 -0.51
C -0.71 -0.91 -0.41
H -2.85 -0.20 -0.64

### COC/C=C/B(O)O, C4H9BO3

Rotational constants (GHz): 4.372, 0.896, 0.791

17
COC/C=C/B(O)O
H 1.00 0.39 -0.68
H 1.08 -2.04 2.30
H -2.15 3.17 -1.19
O 0.96 -1.92 0.23
B -0.60 2.02 -1.01
O 0.20 3.03 -1.46
H 1.29 -0.41 1.62
H 1.12 2.78 -1.51
C 1.49 -1.47 1.46
C -0.44 -1.75 0.17
O -1.94 2.27 -0.92
C -0.87 -0.37 -0.21
H -1.94 -0.18 -0.14
C -0.06 0.61 -0.62
H -0.81 -2.45 -0.58
H -0.90 -2.03 1.12
H 2.57 -1.63 1.42

### COC/C=C\B(O)O, C4H9BO3

Rotational constants (GHz): 3.615, 1.281, 1.086

17
COC/C=C\B(O)O
C 1.04 -0.90 0.77
O -0.87 0.80 -0.96
O 0.33 1.53 1.36
O 1.75 0.34 2.80
H 1.68 1.17 3.28
H -1.93 -0.84 -0.25
H -0.22 1.43 0.56
C -2.04 -0.00 -0.94
B 1.01 0.39 1.65
H 0.85 -1.99 -1.01
C 0.27 0.10 -1.44
H 1.39 -1.81 1.26
H -2.85 0.64 -0.62
H 0.05 -0.30 -2.43
C 0.74 -1.02 -0.54
H -2.24 -0.39 -1.94
H 1.05 0.85 -1.54